Electron affinities of radicals, computed (isolated molecules, 298.15 K, from a machine-learned potential, ±2 kJ/mol):

radical,anion,electron affinity (kJ/mol)
[CH2]C(=O)c1cccc(OP(=O)(O)O)c1,[CH2-]C(=O)c1cccc(OP(=O)(O)O)c1,226
CC(=O)c1cccc(OP([O])(=O)O)c1,CC(=O)c1cccc(OP(=O)([O-])O)c1,470